Calculated torsional profiles (isolated molecules, the rest relaxed at each angle, atoms numbered as in the SMILES, hydrogens last, from a machine-learned potential, ±0.004 eV):

C#CC(=O)C[SiH3]

C2-C3-C5-Si6 angle (degrees): relative energy (eV)
-150: 0.050
-120: 0.038
-90: 0.000
-60: 0.018
-30: 0.090
0: 0.142
30: 0.090
60: 0.018
90: 0.000
120: 0.038
150: 0.050
180: 0.038

C#C[C@H]1CC[C@@H](c2ccc(C)cc2)CC1

C5-C6-C7-C8 angle (degrees): relative energy (eV)
-150: 0.025
-120: 0.000
-90: 0.020
-60: 0.049
-30: 0.117
0: 0.057
30: 0.026
60: 0.000
90: 0.023
120: 0.048
150: 0.115
180: 0.057

C[C@@H](Cl)C(N)=O

C1-C2-C4-N5 angle (degrees): relative energy (eV)
-150: 0.019
-120: 0.001
-90: 0.011
-60: 0.073
-30: 0.154
0: 0.212
30: 0.246
60: 0.228
90: 0.184
120: 0.144
150: 0.095
180: 0.049

O=Cc1cccc(CCl)c1

C6-C7-C8-Cl9 angle (degrees): relative energy (eV)
-150: 0.047
-120: 0.024
-90: 0.003
-60: 0.004
-30: 0.026
0: 0.039
30: 0.026
60: 0.004
90: 0.003
120: 0.024
150: 0.047
180: 0.058